A relaxed molecule: calculated positions (Å); atoms in the order of the SMILES, hydrogens last

{"atoms": ["O", "C", "N", "C", "Cl", "N", "B", "O", "O", "H", "H", "H", "H", "H", "H"],
 "positions": [[-0.146, -1.357, 0.379], [-0.216, -0.238, -0.105], [-0.761, -0.026, -1.355], [-0.994, -1.137, -2.203], [0.468, -1.615, -3.151], [0.197, 0.891, 0.549], [0.775, 0.883, 1.882], [0.952, -0.258, 2.578], [1.122, 2.104, 2.375], [-0.573, 0.853, -1.803], [-1.757, -0.905, -2.935], [-1.263, -1.994, -1.6], [0.068, 1.774, 0.086], [0.633, -1.007, 2.05], [1.496, 2.034, 3.254]]}

Bonds of each atom but hydrogen, with their lengths:
O1: C2 1.221
C2: O1 1.221, N3 1.380, N6 1.369
N3: C2 1.380, C4 1.417, H10 1.004
C4: N3 1.417, Cl5 1.807, H11 1.083, H12 1.082
Cl5: C4 1.807
N6: C2 1.369, B7 1.453, H13 1.005
B7: N6 1.453, O8 1.348, O9 1.362
O8: B7 1.348, H14 0.970
O9: B7 1.362, H15 0.958

Double bond: O1=C2

SMILES: O=C(NCCl)NB(O)O